Calculated conformers (isolated molecules, atoms numbered as in the SMILES, hydrogens last, ±0.1 kcal/mol):

C[Si](C)(C)C[C@@H](C=O)CC#N:

conformer: shape | energy above the lowest (kcal/mol)
1: C1-Si2-C5-C6 -65°; Si2-C5-C6-C7 -65°; C5-C6-C7-O8 128°; C5-C6-C9-C10 54° | 0.00
2: C1-Si2-C5-C6 -162°; Si2-C5-C6-C7 173°; C5-C6-C7-O8 132°; C5-C6-C9-C10 -49° | 0.03
3: C1-Si2-C5-C6 -43°; Si2-C5-C6-C7 168°; C5-C6-C7-O8 123°; C5-C6-C9-C10 87° | 0.30
4: C1-Si2-C5-C6 176°; Si2-C5-C6-C7 154°; C5-C6-C7-O8 112°; C5-C6-C9-C10 166° | 1.01
5: C1-Si2-C5-C6 -76°; Si2-C5-C6-C7 62°; C5-C6-C7-O8 -118°; C5-C6-C9-C10 -60° | 1.04

Sc1ccc2cc(Br)oc2c1:

conformer: shape; energy above the lowest (kcal/mol)
1: H12-S1-C2-C3 179°; 0.00
2: H12-S1-C2-C3 7°; 0.05

ON[C@@H]1CCc2nnsc2C[C@H]1NCC(F)F:

conformer: shape | energy above the lowest (kcal/mol)
1: H18-O1-N2-C3 118°; O1-N2-C3-C4 57°; C11-C12-N13-C14 -85°; C12-N13-C14-C15 -73°; N13-C14-C15-F16 71° | 0.00
2: H18-O1-N2-C3 126°; O1-N2-C3-C4 -75°; C11-C12-N13-C14 -75°; C12-N13-C14-C15 -174°; N13-C14-C15-F16 -63°; hydrogen bond N2-H···N13 2.17 Å | 0.30
3: H18-O1-N2-C3 -124°; O1-N2-C3-C4 -58°; C11-C12-N13-C14 -63°; C12-N13-C14-C15 -172°; N13-C14-C15-F16 -63° | 1.65
4: H18-O1-N2-C3 127°; O1-N2-C3-C4 -75°; C11-C12-N13-C14 -78°; C12-N13-C14-C15 179°; N13-C14-C15-F16 61°; hydrogen bond N2-H···N13 2.17 Å | 1.68
5: H18-O1-N2-C3 131°; O1-N2-C3-C4 57°; C11-C12-N13-C14 -106°; C12-N13-C14-C15 85°; N13-C14-C15-F16 -72° | 1.89

CO[C@@H](C=O)/C=C/NC(C)=O:

1: C1-O2-C3-C4 166°; O2-C3-C4-O5 148°; O2-C3-C6-C7 114°; C6-C7-N8-C9 177°; C7-N8-C9-C10 -179° | 0.00
2: C1-O2-C3-C4 170°; O2-C3-C4-O5 -153°; O2-C3-C6-C7 124°; C6-C7-N8-C9 177°; C7-N8-C9-C10 -178° | 0.33
3: C1-O2-C3-C4 161°; O2-C3-C4-O5 -156°; O2-C3-C6-C7 -13°; C6-C7-N8-C9 -175°; C7-N8-C9-C10 -177° | 0.36
4: C1-O2-C3-C4 70°; O2-C3-C4-O5 8°; O2-C3-C6-C7 130°; C6-C7-N8-C9 -179°; C7-N8-C9-C10 178° | 0.88
5: C1-O2-C3-C4 72°; O2-C3-C4-O5 -143°; O2-C3-C6-C7 -6°; C6-C7-N8-C9 3°; C7-N8-C9-C10 177° | 1.47

C#CC/C=C\C(=O)CC(N)=O:

1: C2-C3-C4-C5 -180°; C4-C5-C6-O7 0°; C5-C6-C8-C9 154°; C6-C8-C9-N10 35°; C8-C9-N10-H19 -18°; hydrogen bond N10-H···O7 1.97 Å | 0.00
2: C2-C3-C4-C5 -179°; C4-C5-C6-O7 0°; C5-C6-C8-C9 170°; C6-C8-C9-N10 20°; C8-C9-N10-H19 -14°; hydrogen bond N10-H···O7 1.94 Å | 0.04
3: C2-C3-C4-C5 169°; C4-C5-C6-O7 7°; C5-C6-C8-C9 150°; C6-C8-C9-N10 38°; C8-C9-N10-H19 -175°; hydrogen bond N10-H···O7 1.99 Å | 0.04

CNc1c(S)[nH]c2c1C[C@@H](N(C)C)C[C@@H](O[C@@H]1CS1)CC2:

1: C1-N2-C3-C4 35°; C3-C4-S5-H26 87°; C9-C10-N11-C12 -172°; C14-C15-O16-C17 -167°; C15-O16-C17-C18 147° | 0.00
2: C1-N2-C3-C4 51°; C3-C4-S5-H26 86°; C9-C10-N11-C12 71°; C14-C15-O16-C17 68°; C15-O16-C17-C18 173° | 0.00
3: C1-N2-C3-C4 -30°; C3-C4-S5-H26 -90°; C9-C10-N11-C12 -172°; C14-C15-O16-C17 -169°; C15-O16-C17-C18 146° | 0.13
4: C1-N2-C3-C4 58°; C3-C4-S5-H26 83°; C9-C10-N11-C12 -165°; C14-C15-O16-C17 -86°; C15-O16-C17-C18 167° | 0.56
5: C1-N2-C3-C4 -83°; C3-C4-S5-H26 -86°; C9-C10-N11-C12 -82°; C14-C15-O16-C17 -89°; C15-O16-C17-C18 167° | 0.65